Bond strengths of CC(=S)C(N)=O (computed, isolated molecules, 298.15 K, some bonds left out, ±0.4 kcal/mol):

bond	radicals formed	bond dissociation enthalpy (kcal/mol)
N-H	CC(=S)C([NH])=O + hydrogen atom ([H])	114.2
C-C	methyl radical ([CH3]) + NC(=O)[C]=S	87.5
C-H	[CH2]C(=S)C(N)=O + hydrogen atom ([H])	82.4
C-C	C[C]=S + N[C]=O	81.1